Effects of one substituent, computed (gas phase, 298.15 K, machine-learned potential, ±0.03 eV)

Bond dissociation enthalpy:

substituent,molecule,product,bond dissociation enthalpy (eV)
aminomethyl,CC(C)(C)c1cccc(C(=O)OCCN)c1,CC(C)(C)c1[c]ccc(C(=O)OCCN)c1 + [H],4.832
hydroxymethyl,CC(C)(C)c1cccc(C(=O)OCCO)c1,CC(C)(C)c1[c]ccc(C(=O)OCCO)c1 + [H],4.834
mercapto,CC(C)(C)c1cccc(C(=O)OCS)c1,CC(C)(C)c1[c]ccc(C(=O)OCS)c1 + [H],4.834
formyl,CC(C)(C)c1cccc(C(=O)OCC=O)c1,CC(C)(C)c1[c]ccc(C(=O)OCC=O)c1 + [H],4.836
cyano,CC(C)(C)c1cccc(C(=O)OCC#N)c1,CC(C)(C)c1[c]ccc(C(=O)OCC#N)c1 + [H],4.838

Hydrogenation of the C#C bond to C=C with [H][H]:

substituent,molecule,product,reaction enthalpy (eV)
fluoro,FC#CCc1ccc(C(F)(F)F)cc1,FC=CCc1ccc(C(F)(F)F)cc1,-2.559
isopropenyl,C=C(C)C#CCc1ccc(C(F)(F)F)cc1,C=C(C)C=CCc1ccc(C(F)(F)F)cc1,-1.815
H,C#CCc1ccc(C(F)(F)F)cc1,C=CCc1ccc(C(F)(F)F)cc1,-1.808
dimethylphosphino,CP(C)C#CCc1ccc(C(F)(F)F)cc1,CP(C)C=CCc1ccc(C(F)(F)F)cc1,-1.567
silyl,FC(F)(F)c1ccc(CC#C[SiH3])cc1,FC(F)(F)c1ccc(CC=C[SiH3])cc1,-1.462